**Proton affinities, computed (isolated molecules, 298.15 K, ±1.9 kJ/mol)**

c1cnc2ocnc2c1:

| ion formed | atom | proton affinity (kJ/mol) |
| --- | --- | --- |
| c1c[nH+]c2ocnc2c1 | N | 888 |
| c1cnc2oc[nH+]c2c1 | N | 867 |

Clc1nc(Br)cs1:

| ion formed | atom | proton affinity (kJ/mol) |
| --- | --- | --- |
| Clc1[nH+]c(Br)cs1 | N | 864 |

CC(=O)CC(=O)CN:

| ion formed | atom | proton affinity (kJ/mol) |
| --- | --- | --- |
| CC(=O)CC(=O)C[NH3+] | N | 928 |

CN(C)C=C=O:

| ion formed | atom | proton affinity (kJ/mol) |
| --- | --- | --- |
| C[NH+](C)C=C=O | N | 910 |
| CN(C)C=C=[OH+] | O | 752 |

OB(O)C1CC=CCC1:

| ion formed | atom | proton affinity (kJ/mol) |
| --- | --- | --- |
| OB([OH2+])C1CC=CCC1 | O | 804 |